# Computed conformers (gas phase, atoms numbered as in the SMILES, hydrogens last, ±0.1 kcal/mol)

## CC(C)[C@@H]1C=C(CC#N)C1

conformer,shape,energy above the lowest (kcal/mol)
1,C1-C2-C4-C5 170°; C5-C6-C7-C8 -126°,0.00
2,C1-C2-C4-C5 -67°; C5-C6-C7-C8 125°,0.08
3,C1-C2-C4-C5 169°; C5-C6-C7-C8 -126°,0.96
4,C1-C2-C4-C5 44°; C5-C6-C7-C8 -126°,0.97

## N[C@@H]1CN(O)CCO1

conformer,shape,energy above the lowest (kcal/mol)
1,H9-N1-C2-C3 -178°; C3-N4-O5-H14 121°; N1 on C2 equatorial; O5 on N4 equatorial,0.00
2,H9-N1-C2-C3 51°; C3-N4-O5-H14 -120°; N1 on C2 axial; O5 on N4 equatorial,1.00
3,H9-N1-C2-C3 -178°; C3-N4-O5-H14 -121°; N1 on C2 equatorial; O5 on N4 axial,1.32
4,H9-N1-C2-C3 51°; C3-N4-O5-H14 119°; N1 on C2 axial; O5 on N4 axial; hydrogen bond N1-H···O5 2.18 Å,2.59
5,H9-N1-C2-C3 -62°; C3-N4-O5-H14 123°; N1 on C2 equatorial; O5 on N4 equatorial,4.05

## O=C(/C=C\[C@@H](O)CCO)OC(F)(F)F

conformer,shape,energy above the lowest (kcal/mol)
1,O1-C2-C3-C4 9°; C3-C4-C5-O6 151°; C4-C5-O6-H18 81°; C4-C5-C7-C8 -49°; C5-C7-C8-O9 -54°; hydrogen bond O6-H···O9 1.98 Å,0.00
2,O1-C2-C3-C4 -11°; C3-C4-C5-O6 67°; C4-C5-O6-H18 -72°; C4-C5-C7-C8 -73°; C5-C7-C8-O9 69°; hydrogen bond O6-H···O1 1.98 Å,1.15
3,O1-C2-C3-C4 -174°; C3-C4-C5-O6 157°; C4-C5-O6-H18 170°; C4-C5-C7-C8 173°; C5-C7-C8-O9 60°; hydrogen bond O6-H···O9 1.99 Å,1.30
4,O1-C2-C3-C4 -14°; C3-C4-C5-O6 72°; C4-C5-O6-H18 -72°; C4-C5-C7-C8 73°; C5-C7-C8-O9 -64°; hydrogen bond O6-H···O1 2.05 Å,1.43
5,O1-C2-C3-C4 -13°; C3-C4-C5-O6 71°; C4-C5-O6-H18 -73°; C4-C5-C7-C8 174°; C5-C7-C8-O9 -178°; hydrogen bond O6-H···O1 2.05 Å,1.85